# Bonds broken and formed (calculated, gas phase, 298.15 K, bond dissociation enthalpies in kcal/mol, ±0.6 kcal/mol)

COC(=O)C(O)(C#N)CC(C)(C)C + C -> CCC(C)(C)C + COC(=O)C(O)C#N: ΔH 6.0 kcal/mol
  broken: C-C in COC(=O)C(O)(C#N)CC(C)(C)C 69.4, C-H in C 104.7
  formed: C-C in CCC(C)(C)C 89.2, C-H in COC(=O)C(O)C#N 78.9